Relaxed molecules, calculated positions (Å). Atoms in the order of the SMILES, hydrogens last

**CCCc1cccc(Oc2ccccc2)c1**

atom,x (Å),y (Å),z (Å)
C1,2.392,-1.333,0.829
C2,2.078,-1.287,2.317
C3,1.098,-0.169,2.689
C4,-0.247,-0.340,2.037
C5,-1.175,-1.245,2.554
C6,-2.400,-1.433,1.925
C7,-2.715,-0.735,0.765
C8,-1.789,0.160,0.250
O9,-2.155,0.874,-0.870
C10,-1.193,1.109,-1.825
C11,-1.198,2.355,-2.439
C12,-0.283,2.621,-3.451
C13,0.636,1.654,-3.842
C14,0.628,0.408,-3.222
C15,-0.289,0.126,-2.216
C16,-0.568,0.369,0.883
H17,3.117,-2.114,0.605
H18,1.494,-1.530,0.244
H19,2.806,-0.382,0.489
H20,3.000,-1.144,2.884
H21,1.658,-2.244,2.635
H22,1.524,0.792,2.395
H23,0.974,-0.147,3.773
H24,-0.937,-1.799,3.452
H25,-3.115,-2.132,2.336
H26,-3.659,-0.870,0.259
H27,-1.916,3.095,-2.116
H28,-0.284,3.592,-3.927
H29,1.352,1.868,-4.623
H30,1.332,-0.353,-3.525
H31,-0.303,-0.841,-1.735
H32,0.136,1.079,0.469

Aromatic bonds: C4:C5, C4:C16, C5:C6, C6:C7, C7:C8, C8:C16, C10:C11, C10:C15, C11:C12, C12:C13, C13:C14, C14:C15

Angles: C1–C2–C3 113°, C2–C3–C4 113°, C3–C4–C5 121°, C3–C4–C16 121°, C5–C4–C16 119°, C4–C5–C6 120°, C5–C6–C7 121°, C6–C7–C8 119°, C7–C8–O9 117°, C7–C8–C16 121°, O9–C8–C16 122°, C8–O9–C10 118°, O9–C10–C11 117°, O9–C10–C15 122°, C11–C10–C15 121°, C10–C11–C12 119°, C11–C12–C13 120°, C12–C13–C14 120°, C13–C14–C15 121°, C10–C15–C14 119°, C4–C16–C8 120°

**CCCOC(=S)Cc1ccco1**

atom,x (Å),y (Å),z (Å)
C1,-1.215,1.998,1.449
C2,-0.475,2.874,0.447
C3,0.784,2.224,-0.071
O4,0.381,1.035,-0.773
C5,1.317,0.223,-1.239
S6,2.927,0.464,-1.164
C7,0.671,-1.006,-1.841
C8,0.135,-1.907,-0.786
C9,0.622,-3.035,-0.212
C10,-0.335,-3.431,0.777
C11,-1.325,-2.509,0.727
O12,-1.059,-1.569,-0.220
H13,-1.495,1.048,0.997
H14,-2.121,2.490,1.802
H15,-0.587,1.786,2.315
H16,-1.122,3.114,-0.397
H17,-0.190,3.822,0.907
H18,1.334,2.862,-0.762
H19,1.460,1.933,0.735
H20,-0.138,-0.686,-2.499
H21,1.417,-1.540,-2.419
H22,1.549,-3.520,-0.463
H23,-0.290,-4.284,1.430
H24,-2.247,-2.386,1.263

Double bond: C5=S6
Aromatic bonds: C8:C9, C8:O12, C9:C10, C10:C11, C11:O12

Angles: C1–C2–C3 113°, C2–C3–O4 107°, C3–O4–C5 119°, O4–C5–S6 126°, O4–C5–C7 110°, S6–C5–C7 124°, C5–C7–C8 111°, C7–C8–C9 132°, C7–C8–O12 117°, C9–C8–O12 110°, C8–C9–C10 106°, C9–C10–C11 106°, C10–C11–O12 111°, C8–O12–C11 107°

**CCCc1ccc(Cl)cc1**

atom,x (Å),y (Å),z (Å)
C1,2.807,0.678,1.725
C2,1.540,0.027,1.192
C3,0.890,0.855,0.083
C4,-0.364,0.221,-0.447
C5,-1.603,0.493,0.132
C6,-2.764,-0.121,-0.322
C7,-2.681,-1.023,-1.375
Cl8,-4.124,-1.786,-1.958
C9,-1.463,-1.316,-1.970
C10,-0.314,-0.693,-1.499
H11,3.543,0.802,0.931
H12,3.262,0.077,2.512
H13,2.593,1.664,2.136
H14,0.818,-0.108,2.001
H15,1.761,-0.970,0.807
H16,1.607,0.986,-0.731
H17,0.663,1.852,0.468
H18,-1.666,1.202,0.947
H19,-3.722,0.099,0.125
H20,-1.420,-2.018,-2.789
H21,0.637,-0.918,-1.965

Aromatic bonds: C4:C5, C4:C10, C5:C6, C6:C7, C7:C9, C9:C10

Angles: C1–C2–C3 112°, C2–C3–C4 112°, C3–C4–C5 121°, C3–C4–C10 121°, C5–C4–C10 118°, C4–C5–C6 121°, C5–C6–C7 119°, C6–C7–Cl8 119°, C6–C7–C9 121°, Cl8–C7–C9 120°, C7–C9–C10 119°, C4–C10–C9 121°

**O[C@@H](Cc1ccc(Cl)cc1)[C@H](O)c1ccncc1**

atom,x (Å),y (Å),z (Å)
O1,-0.166,-1.126,2.086
C2,-0.550,-0.464,0.888
C3,0.604,-0.399,-0.112
C4,1.784,0.322,0.478
C5,1.829,1.718,0.488
C6,2.880,2.400,1.086
C7,3.901,1.675,1.688
Cl8,5.212,2.518,2.441
C9,3.887,0.289,1.690
C10,2.827,-0.378,1.083
C11,-1.744,-1.272,0.377
O12,-1.370,-2.615,0.164
C13,-2.298,-0.695,-0.894
C14,-2.959,0.530,-0.877
C15,-3.426,1.062,-2.071
N16,-3.284,0.463,-3.256
C17,-2.658,-0.716,-3.259
C18,-2.150,-1.332,-2.119
H19,0.670,-0.755,2.383
H20,-0.888,0.553,1.114
H21,0.259,0.117,-1.008
H22,0.878,-1.415,-0.394
H23,1.033,2.280,0.015
H24,2.914,3.479,1.087
H25,4.694,-0.258,2.156
H26,2.818,-1.461,1.073
H27,-2.515,-1.217,1.154
H28,-0.910,-2.889,0.964
H29,-3.121,1.064,0.051
H30,-3.943,2.013,-2.078
H31,-2.557,-1.196,-4.223
H32,-1.657,-2.290,-2.179

Aromatic bonds: C4:C5, C4:C10, C5:C6, C6:C7, C7:C9, C9:C10, C13:C14, C13:C18, C14:C15, C15:N16, N16:C17, C17:C18

Angles: O1–C2–C3 112°, O1–C2–C11 104°, C3–C2–C11 113°, C2–C3–C4 111°, C3–C4–C5 120°, C3–C4–C10 121°, C5–C4–C10 118°, C4–C5–C6 121°, C5–C6–C7 119°, C6–C7–Cl8 119°, C6–C7–C9 121°, Cl8–C7–C9 120°, C7–C9–C10 119°, C4–C10–C9 121°, C2–C11–O12 110°, C2–C11–C13 112°, O12–C11–C13 110°, C11–C13–C14 120°, C11–C13–C18 122°, C14–C13–C18 118°, C13–C14–C15 119°, C14–C15–N16 124°, C15–N16–C17 117°, N16–C17–C18 124°, C13–C18–C17 119°